# Effects of one substituent (calculated, isolated molecules, 298.15 K, from a machine-learned potential, ±2 kJ/mol)

## Bond dissociation enthalpy

substituent: molecule, product, bond dissociation enthalpy (kJ/mol)
tert-butyl: CC(C)(C)CC(O)Br, CC(C)(C)CC([O])Br + [H], 438.3
allyl: C=CCCC(O)Br, C=CCCC([O])Br + [H], 438.9
H: CC(O)Br, CC([O])Br + [H], 444.2
4-cyanophenyl: N#Cc1ccc(CC(O)Br)cc1, N#Cc1ccc(CC([O])Br)cc1 + [H], 445.4
vinyl: C=CCC(O)Br, C=CCC([O])Br + [H], 446.8
trifluoromethoxy: OC(Br)COC(F)(F)F, [O]C(Br)COC(F)(F)F + [H], 448.8
chloro: OC(Br)CCl, [O]C(Br)CCl + [H], 450.0
acetyl: CC(=O)CC(O)Br, CC(=O)CC([O])Br + [H], 451.5

benzyl: Oc1cccc(CCCc2ccccc2)c1, Oc1cc[c]c(CCCc2ccccc2)c1 + [H], 474.1
methoxycarbonyl: COC(=O)CCc1cccc(O)c1, COC(=O)CCc1[c]ccc(O)c1 + [H], 474.6
methylthio: CSCCc1cccc(O)c1, CSCCc1[c]ccc(O)c1 + [H], 474.9
mercapto: Oc1cccc(CCS)c1, Oc1cc[c]c(CCS)c1 + [H], 475.0
phenyl: Oc1cccc(CCc2ccccc2)c1, Oc1cc[c]c(CCc2ccccc2)c1 + [H], 475.0
ethyl: CCCCc1cccc(O)c1, CCCCc1[c]ccc(O)c1 + [H], 475.0
H: CCc1cccc(O)c1, CCc1[c]ccc(O)c1 + [H], 475.2
dimethylamino: CN(C)CCc1cccc(O)c1, CN(C)CCc1[c]ccc(O)c1 + [H], 475.5

## Deprotonation enthalpy

substituent: molecule, product, deprotonation enthalpy (kJ/mol)
nitro: O=C(O)c1cccc(OC[N+](=O)[O-])c1, O=C(O)c1cccc(O[CH-][N+](=O)[O-])c1, 1449.4
acetyl: CC(=O)COc1cccc(C(=O)O)c1, CC(=O)[CH-]Oc1cccc(C(=O)O)c1, 1453.9
formyl: O=CCOc1cccc(C(=O)O)c1, O=C[CH-]Oc1cccc(C(=O)O)c1, 1462.2
methylsulfonyl: CS(=O)(=O)COc1cccc(C(=O)O)c1, CS(=O)(=O)[CH-]Oc1cccc(C(=O)O)c1, 1485.8
carboxy: O=C(O)COc1cccc(C(=O)O)c1, O=C(O)[CH-]Oc1cccc(C(=O)O)c1, 1488.7
methoxycarbonyl: COC(=O)COc1cccc(C(=O)O)c1, COC(=O)[CH-]Oc1cccc(C(=O)O)c1, 1500.5
cyano: N#CCOc1cccc(C(=O)O)c1, N#C[CH-]Oc1cccc(C(=O)O)c1, 1501.3
carbamoyl: NC(=O)COc1cccc(C(=O)O)c1, NC(=O)[CH-]Oc1cccc(C(=O)O)c1, 1524.4